Calculated bond strengths (isolated molecules, 298.15 K, ±0.4 kcal/mol):

OCC(CO)C(F)F

bond: radicals formed; bond dissociation enthalpy (kcal/mol)
C-C: [CH2]O + OC[CH]C(F)F; 88.5
C-O: hydroxyl radical ([OH]) + [CH2]C(CO)C(F)F; 94.7
C-C: OC[CH]CO + F[CH]F; 94.9
C-H: O[CH]C(CO)C(F)F + hydrogen atom ([H]); 95.8
C-H: OC[C](CO)C(F)F + hydrogen atom ([H]); 99.4
C-H: OCC(CO)[C](F)F + hydrogen atom ([H]); 101.4
O-H: [O]CC(CO)C(F)F + hydrogen atom ([H]); 106.0
C-F: OCC([CH]F)CO + fluorine atom ([F]); 120.6

OCC(CO)C1CO1

C-C: [CH2]O + OC[CH]C1CO1; 85.2
C-H: O[CH]C(CO)C1CO1 + hydrogen atom ([H]); 93.0
C-O: hydroxyl radical ([OH]) + [CH2]C(CO)C1CO1; 94.5
C-H: OC[C](CO)C1CO1 + hydrogen atom ([H]); 95.7
C-C: OC[CH]CO + [CH]1CO1; 96.6
C-H: OCC(CO)[C]1CO1 + hydrogen atom ([H]); 102.9
C-H: OCC(CO)C1[CH]O1 + hydrogen atom ([H]); 103.6
O-H: [O]CC(CO)C1CO1 + hydrogen atom ([H]); 105.8

OCC(CO)CO

C-C: [CH2]O + OC[CH]CO; 87.9
C-H: O[CH]C(CO)CO + hydrogen atom ([H]); 92.1
C-O: hydroxyl radical ([OH]) + [CH2]C(CO)CO; 95.1
C-H: OC[C](CO)CO + hydrogen atom ([H]); 96.9
O-H: [O]CC(CO)CO + hydrogen atom ([H]); 104.8

OCC(CO)OC(F)(F)F

C-C: [CH2]O + OC[CH]OC(F)(F)F; 87.9
C-H: O[CH]C(CO)OC(F)(F)F + hydrogen atom ([H]); 92.1
C-O: hydroxyl radical ([OH]) + [CH2]C(CO)OC(F)(F)F; 94.7
C-H: OC[C](CO)OC(F)(F)F + hydrogen atom ([H]); 99.2
C-O: OC[CH]CO + [O]C(F)(F)F; 99.8
C-O: [O]C(CO)CO + F[C](F)F; 103.4
O-H: [O]CC(CO)OC(F)(F)F + hydrogen atom ([H]); 105.4
C-F: OCC(CO)O[C](F)F + fluorine atom ([F]); 127.3

OCC(CO)c1ccc(F)cc1

C-C: [CH2]O + OC[CH]c1ccc(F)cc1; 76.8
C-H: OC[C](CO)c1ccc(F)cc1 + hydrogen atom ([H]); 90.1
C-H: O[CH]C(CO)c1ccc(F)cc1 + hydrogen atom ([H]); 93.6
C-O: hydroxyl radical ([OH]) + [CH2]C(CO)c1ccc(F)cc1; 94.5
C-C: OC[CH]CO + Fc1cc[c]cc1; 103.8
O-H: [O]CC(CO)c1ccc(F)cc1 + hydrogen atom ([H]); 105.8
C-H: OCC(CO)c1[c]cc(F)cc1 + hydrogen atom ([H]); 112.4
C-H: OCC(CO)c1c[c]c(F)cc1 + hydrogen atom ([H]); 115.0
C-F: OCC(CO)c1cc[c]cc1 + fluorine atom ([F]); 126.6

C#CCC(Cl)CO

C-C: C#C[CH2] + OC[CH]Cl; 78.6
C-Cl: C#CC[CH]CO + chlorine atom ([Cl]); 86.9
C-C: C#CC[CH]Cl + [CH2]O; 87.5
C-H: C#C[CH]C(Cl)CO + hydrogen atom ([H]); 89.7
C-O: C#CCC([CH2])Cl + hydroxyl radical ([OH]); 95.4
C-H: C#CCC(Cl)[CH]O + hydrogen atom ([H]); 95.4
C-H: C#CC[C](Cl)CO + hydrogen atom ([H]); 98.8
O-H: C#CCC(Cl)C[O] + hydrogen atom ([H]); 106.8
C-C: [C]#C + [CH2]C(Cl)CO; 124.2
C-H: [C]#CCC(Cl)CO + hydrogen atom ([H]); 133.4

C=C(C)C(Cl)CO

C-C: C=C(C)[CH]Cl + [CH2]O; 73.7
C-Cl: C=C(C)[CH]CO + chlorine atom ([Cl]); 74.5
C-H: C=C(C)[C](Cl)CO + hydrogen atom ([H]); 87.1
C-H: [CH2]C(=C)C(Cl)CO + hydrogen atom ([H]); 88.9
C-H: C=C(C)C(Cl)[CH]O + hydrogen atom ([H]); 94.4
C-O: [CH2]C(Cl)C(=C)C + hydroxyl radical ([OH]); 95.0
C-C: C=[C]C + OC[CH]Cl; 97.9
C-C: C=[C]C(Cl)CO + methyl radical ([CH3]); 99.3
O-H: C=C(C)C(Cl)C[O] + hydrogen atom ([H]); 106.8
C-H: [CH]=C(C)C(Cl)CO + hydrogen atom ([H]); 112.5

C=CCC(Cl)CO

C-C: allyl radical ([CH2]C=C) + OC[CH]Cl; 75.2
C-H: C=C[CH]C(Cl)CO + hydrogen atom ([H]); 85.9
C-Cl: C=CC[CH]CO + chlorine atom ([Cl]); 86.6
C-C: C=CC[CH]Cl + [CH2]O; 86.8
C-H: C=CCC(Cl)[CH]O + hydrogen atom ([H]); 94.6
C-O: [CH2]C(Cl)CC=C + hydroxyl radical ([OH]); 95.1
C-H: C=CC[C](Cl)CO + hydrogen atom ([H]); 97.8
C-C: vinyl radical ([CH]=C) + [CH2]C(Cl)CO; 99.9
O-H: C=CCC(Cl)C[O] + hydrogen atom ([H]); 106.2
C-H: C=[C]CC(Cl)CO + hydrogen atom ([H]); 108.0
C-H: [CH]=CCC(Cl)CO + hydrogen atom ([H]); 111.4